Enthalpies of isomers of C6H8FNO2S (calculated, gas phase, 298.15 K, machine-learned potential, ±0.5 kcal/mol)

isomer: relative enthalpy (kcal/mol)
- CS[C@@H]1C(=O)NC(=O)[C@H]1CF: 0.0
- CS(=O)(=O)c1ccc(CF)[nH]1: 33.4